**Torsional profiles, calculated (isolated molecules, the rest relaxed at each angle, atoms numbered as in the SMILES, hydrogens last, ±0.1 kcal/mol)**

CC(C)(C)c1cccs1

C1-C2-C5-C6 angle (degrees): relative energy (kcal/mol)
-165: 0.6
-150: 0.3
-135: 0.1
-120: 0.0
-105: 0.1
-90: 0.3
-75: 0.6
-60: 0.7
-45: 0.6
-30: 0.3
-15: 0.1
0: 0.0
15: 0.1
30: 0.3
45: 0.6
60: 0.7
75: 0.6
90: 0.3
105: 0.1
120: 0.0
135: 0.1
150: 0.3
165: 0.6
180: 0.7

C=C/C=N/C(F)(F)F

C1-C2-C3-N4 angle (degrees): relative energy (kcal/mol)
-165: 0.4
-150: 1.7
-135: 2.5
-120: 4.7
-105: 7.6
-90: 7.8
-75: 6.8
-60: 5.3
-45: 4.0
-30: 3.1
-15: 2.7
0: 2.6
15: 2.7
30: 3.1
45: 4.0
60: 5.3
75: 6.8
90: 7.8
105: 7.6
120: 4.7
135: 2.5
150: 1.7
165: 0.4
180: 0.0

CC(=N)[Si](C)(C)C

C1-C2-Si4-C5 angle (degrees): relative energy (kcal/mol)
-165: 0.0
-150: 0.1
-135: 0.3
-120: 0.3
-105: 0.3
-90: 0.1
-75: 0.0
-60: 0.0
-45: 0.0
-30: 0.1
-15: 0.3
0: 0.3
15: 0.3
30: 0.1
45: 0.0
60: 0.0
75: 0.0
90: 0.1
105: 0.3
120: 0.3
135: 0.3
150: 0.1
165: 0.0
180: 0.0

C[Si](C)(C)CN=C=S

C1-Si2-C5-N6 angle (degrees): relative energy (kcal/mol)
-165: 0.4
-150: 1.2
-135: 2.0
-120: 2.3
-105: 2.0
-90: 1.2
-75: 0.3
-60: 0.0
-45: 0.3
-30: 1.1
-15: 2.0
0: 2.3
15: 2.0
30: 1.1
45: 0.3
60: 0.0
75: 0.3
90: 1.2
105: 2.0
120: 2.3
135: 2.0
150: 1.2
165: 0.4
180: 0.0

O=C(O)[C@@H]1C=CCCC1

O1-C2-C4-C5 angle (degrees): relative energy (kcal/mol)
-165: 1.1
-150: 0.9
-135: 0.9
-120: 1.0
-105: 1.0
-90: 1.1
-75: 1.1
-60: 1.1
-45: 0.9
-30: 0.7
-15: 0.4
0: 0.2
15: 0.2
30: 0.4
45: 0.8
60: 1.0
75: 0.8
90: 0.4
105: 0.1
120: 0.0
135: 0.2
150: 0.6
165: 1.0
180: 1.2